## Binding of pairs of molecules, calculated (gas phase, best geometry found, against the relaxed molecules far apart, from a machine-learned potential, ±0.4 kJ/mol)

pair: energy gained on contact (kJ/mol)
N[C@@H](O)C(=O)O with c1ccsc1 (thiophene): 16.1
O=C[C@@H]([SiH3])CBr with CC=O (acetaldehyde): 21.0
C#CCCC=S with c1cc[nH]c1 (pyrrole): 23.1